Computed heats of reaction (isolated molecules, 298.15 K, ±2 to 5 kJ/mol):

| reaction | type | reaction enthalpy (kJ/mol) | Gibbs energy of reaction (kJ/mol) |
| --- | --- | --- | --- |
| N#Cc1n[nH]cc1C(O)C1CCCO1 + ClCl (chlorine) → N#Cc1n[nH]c(Cl)c1C(O)C1CCCO1 + Cl (hydrogen chloride) | chlorination of the aromatic ring | -101.9 | -100.0 |
| N#Cc1n[nH]cc1C(O)C1CCCO1 + O[N+](=O)[O-] (nitric acid) → N#Cc1n[nH]c([N+](=O)[O-])c1C(O)C1CCCO1 + O (water) | nitration of the aromatic ring with nitric acid | -96.4 | -89.2 |
| N#Cc1n[nH]cc1C(O)C1CCCO1 + C (methane) → CC1CCCO1 + N#Cc1n[nH]cc1CO | exchange of groups with methane | 40.2 | 25.1 |
| N#Cc1n[nH]cc1C(O)C1CCCO1 + ClCl (chlorine) → N#Cc1n[nH]cc1C(O)C1OCCC1Cl + Cl (hydrogen chloride) | chlorination of a saturated carbon | -120.4 | -116.4 |
| C=CC(CN)CCC(C)=O + O (water) → CC(=O)CCC(CN)CCO | addition of water to the C=C bond | -34.4 | 16.1 |
| C=CC(CN)CCC(C)=O + ClCl (chlorine) → C=CC(Cl)(CN)CCC(C)=O + Cl (hydrogen chloride) | chlorination of a saturated carbon | -134.7 | -133.0 |
| C=CC(CN)CCC(C)=O + C (methane) → C=CC(CN)CCC=O + CC (ethane) | exchange of groups with methane | 46.3 | 39.5 |
| C=CC(CN)CCC(C)=O + Br (hydrogen bromide) → CC(=O)CCC(CN)CCBr | addition of hydrogen bromide to the C=C bond | -69.8 | -23.1 |
| BrC1CCCCCN1 + ClCl (chlorine) → ClC1CCCNC(Br)C1 + Cl (hydrogen chloride) | chlorination of a saturated carbon | -128.4 | -126.7 |
| BrC1CCCCCN1 + Cl (hydrogen chloride) → ClC1CCCCCN1 + Br (hydrogen bromide) | exchange of bromine for chlorine | 4.6 | 4.9 |
| BrC1CCCCCN1 + ClCl (chlorine) → ClC1(Br)CCCCCN1 + Cl (hydrogen chloride) | chlorination of a saturated carbon | -122.2 | -118.7 |
| BrC1CCCCCN1 → C1=CNCCCC1 + Br (hydrogen bromide) | loss of hydrogen bromide | 68.4 | 22.1 |
| O=C(OC=NO)c1nnsc1N(CF)C(F)C(=O)O + C (methane) → CC(F)N(CF)c1snnc1C(=O)OC=NO + O=CO (formic acid) | exchange of groups with methane | -3.6 | -14.2 |
| O=C(OC=NO)c1nnsc1N(CF)C(F)C(=O)O + CO (methanol) → COC(=O)C(F)N(CF)c1snnc1C(=O)OC=NO + O (water) | esterification with methanol | -30.4 | -24.7 |
| O=C(OC=NO)c1nnsc1N(CF)C(F)C(=O)O + ClCl (chlorine) → O=C(OC=NO)c1nnsc1N(CF)C(F)(Cl)C(=O)O + Cl (hydrogen chloride) | chlorination of a saturated carbon | -113.5 | -106.2 |
| O=C(OC=NO)c1nnsc1N(CF)C(F)C(=O)O + ClCl (chlorine) → O=C(OC=NO)c1nnsc1N(C(F)Cl)C(F)C(=O)O + Cl (hydrogen chloride) | chlorination of a saturated carbon | -122.8 | -119.3 |
| CC(CF)CCO + C (methane) → CCCCO (1-butanol) + CCF | exchange of groups with methane | 17.4 | 5.2 |
| CC(CF)CCO + ClCl (chlorine) → CC(CCO)C(F)Cl + Cl (hydrogen chloride) | chlorination of a saturated carbon | -132.3 | -131.5 |
| CC(CF)CCO + C (methane) → CCCF + CCCO (1-propanol) | exchange of groups with methane | 17.8 | 5.8 |
| CC(CF)CCO → CC(CF)CC=O + [H][H] (hydrogen) | loss of hydrogen from the alcohol | 67.8 | 29.7 |
| C(=Nc1nnns1)N1CCCC(CCCC2CCNCC2)C1 + ClCl (chlorine) → ClC1CNCCC1CCCC1CCCN(C=Nc2nnns2)C1 + Cl (hydrogen chloride) | chlorination of a saturated carbon | -151.3 | -145.6 |
| C(=Nc1nnns1)N1CCCC(CCCC2CCNCC2)C1 + ClCl (chlorine) → ClC1CCC(CCCC2CCNCC2)CN1C=Nc1nnns1 + Cl (hydrogen chloride) | chlorination of a saturated carbon | -140.3 | -140.1 |
| C(=Nc1nnns1)N1CCCC(CCCC2CCNCC2)C1 + [H][H] (hydrogen) → C(CC1CCNCC1)CC1CCCN(CNc2nnns2)C1 | hydrogenation of the C=N bond | -35.5 | -1.8 |
| C(=Nc1nnns1)N1CCCC(CCCC2CCNCC2)C1 + C (methane) → CCC1CCCN(C=Nc2nnns2)C1 + CCC1CCNCC1 | exchange of groups with methane | -4.8 | -22.4 |
| CC(NC(=O)c1ccccc1)c1ccccc1 + O[N+](=O)[O-] (nitric acid) → CC(NC(=O)c1cccc([N+](=O)[O-])c1)c1ccccc1 + O (water) | nitration of the aromatic ring with nitric acid | -127.0 | -119.6 |
| CC(NC(=O)c1ccccc1)c1ccccc1 + ClCl (chlorine) → O=C(NC(CCl)c1ccccc1)c1ccccc1 + Cl (hydrogen chloride) | chlorination of a saturated carbon | -118.1 | -115.1 |
| CC(NC(=O)c1ccccc1)c1ccccc1 + O (water) → CC(N)c1ccccc1 + O=C(O)c1ccccc1 (benzoic acid) | hydrolysis of the C(=O)-N bond | 19.0 | 10.9 |
| CC(NC(=O)c1ccccc1)c1ccccc1 + O[N+](=O)[O-] (nitric acid) → CC(NC(=O)c1ccccc1)c1ccc([N+](=O)[O-])cc1 + O (water) | nitration of the aromatic ring with nitric acid | -126.4 | -119.3 |
| C=Cc1ccc2cccc(C(F)(F)F)c2c1 + Cl (hydrogen chloride) → FC(F)(F)c1cccc2ccc(CCCl)cc12 | addition of hydrogen chloride to the C=C bond | -51.9 | -7.4 |
| C=Cc1ccc2cccc(C(F)(F)F)c2c1 + ClCl (chlorine) → C=Cc1ccc2cccc(C(F)(F)F)c2c1Cl + Cl (hydrogen chloride) | chlorination of the aromatic ring | -71.3 | -65.9 |
| C=Cc1ccc2cccc(C(F)(F)F)c2c1 + C (methane) → C=C (ethylene) + Cc1ccc2cccc(C(F)(F)F)c2c1 | exchange of groups with methane | 29.0 | 23.7 |
| C=Cc1ccc2cccc(C(F)(F)F)c2c1 + O (water) → CC(O)c1ccc2cccc(C(F)(F)F)c2c1 | addition of water to the C=C bond | -40.8 | 6.3 |
| C#CCC=CC(C)C + C=CC=C (1,3-butadiene) → C#CCC1CC=CCC1C(C)C | Diels-Alder reaction with 1,3-butadiene | -160.5 | -94.9 |
| C#CCC=CC(C)C + Br (hydrogen bromide) → C#CCCC(Br)C(C)C | addition of hydrogen bromide to the C=C bond | -77.4 | -29.5 |
| C#CCC=CC(C)C + BrBr (bromine) → C#CCC(Br)C(Br)C(C)C | addition of bromine to the C=C bond | -122.5 | -71.0 |
| C#CCC=CC(C)C + ClCl (chlorine) → C#CCC=CC(C)(C)Cl + Cl (hydrogen chloride) | chlorination of a saturated carbon | -134.9 | -129.9 |
| NCCC(CBr)C(N)=O + C (methane) → CCC(CBr)C(N)=O + CN (methylamine) | exchange of groups with methane | 26.1 | 14.4 |
| NCCC(CBr)C(N)=O + ClCl (chlorine) → NC(=O)C(CBr)CC(N)Cl + Cl (hydrogen chloride) | chlorination of a saturated carbon | -147.3 | -145.8 |
| NCCC(CBr)C(N)=O + N (ammonia) → NCCC(CN)C(N)=O + Br (hydrogen bromide) | exchange of bromine for amino | 21.6 | 24.5 |
| NCCC(CBr)C(N)=O + C (methane) → CC(CBr)C(N)=O + CCN (ethylamine) | exchange of groups with methane | 20.3 | 8.1 |
| OCC1CCCCO1 + C (methane) → CC1CCCCO1 + CO (methanol) | exchange of groups with methane | 28.4 | 19.5 |
| OCC1CCCCO1 → O=CC1CCCCO1 + [H][H] (hydrogen) | loss of hydrogen from the alcohol | 86.0 | 47.0 |
| OCC1CCCCO1 + ClCl (chlorine) → OC(Cl)C1CCCCO1 + Cl (hydrogen chloride) | chlorination of a saturated carbon | -137.5 | -134.2 |
| OCC1CCCCO1 → C=C1CCCCO1 + O (water) | loss of water | 36.1 | -11.6 |
| CCC=C(c1ccc(N)cc1)C1CC1 + O[N+](=O)[O-] (nitric acid) → CCC=C(c1ccc(N)c([N+](=O)[O-])c1)C1CC1 + O (water) | nitration of the aromatic ring with nitric acid | -137.2 | -129.9 |
| CCC=C(c1ccc(N)cc1)C1CC1 + BrBr (bromine) → CCC(Br)C(Br)(c1ccc(N)cc1)C1CC1 | addition of bromine to the C=C bond | -113.0 | -59.2 |
| CCC=C(c1ccc(N)cc1)C1CC1 + [H][H] (hydrogen) → CCC=C(c1ccc(N)cc1)C(C)C | opening of the three-membered ring with hydrogen | -154.4 | -121.5 |
| CCC=C(c1ccc(N)cc1)C1CC1 + Cl (hydrogen chloride) → CCCC(Cl)(c1ccc(N)cc1)C1CC1 | addition of hydrogen chloride to the C=C bond | -55.2 | -7.0 |